Calculated positions (Å), relaxed molecules. Atoms in the order of the SMILES, hydrogens last

atom x y z
F1 -1.016 1.285 -2.437
C2 -1.520 0.490 -1.481
F3 -2.561 1.139 -0.948
F4 -2.000 -0.597 -2.095
C5 -0.489 0.141 -0.449
C6 0.323 -0.972 -0.640
C7 1.302 -1.274 0.298
C8 1.470 -0.465 1.417
C9 0.657 0.648 1.600
C10 -0.325 0.956 0.666
H11 0.183 -1.599 -1.508
H12 1.931 -2.140 0.156
H13 2.229 -0.704 2.147
H14 0.782 1.275 2.470
H15 -0.964 1.815 0.804

Bonds of each atom but hydrogen, with their lengths:
F1: C2 1.342
C2: F1 1.342, F3 1.338, F4 1.338, C5 1.500
F3: C2 1.338
F4: C2 1.338
C5: C2 1.500, C6 1.391, C10 1.391
C6: C5 1.391, C7 1.389, H11 1.080
C7: C6 1.389, C8 1.391, H12 1.080
C8: C7 1.391, C9 1.390, H13 1.080
C9: C8 1.390, C10 1.390, H14 1.080
C10: C5 1.391, C9 1.390, H15 1.079

Aromatic bonds: C5:C6, C5:C10, C6:C7, C7:C8, C8:C9, C9:C10

SMILES: FC(F)(F)c1ccccc1


atom x y z
O1 1.823 3.060 -0.115
C2 1.109 2.570 0.717
O3 -0.009 3.166 1.175
C4 1.310 1.211 1.342
C5 0.534 0.178 0.563
C6 -0.679 -0.312 1.042
C7 -1.405 -1.243 0.311
C8 -0.898 -1.666 -0.906
N9 -1.660 -2.648 -1.687
O10 -1.187 -3.011 -2.754
O11 -2.721 -3.040 -1.224
C12 0.303 -1.193 -1.414
C13 1.016 -0.266 -0.669
H14 -0.093 3.999 0.693
H15 0.976 1.234 2.377
H16 2.374 0.992 1.308
H17 -1.059 0.036 1.992
H18 -2.343 -1.640 0.666
H19 0.657 -1.550 -2.368
H20 1.950 0.124 -1.049

Bonds of each atom but hydrogen, with their lengths:
O1: C2 1.201
C2: O1 1.201, O3 1.347, C4 1.509
O3: C2 1.347, H14 0.966
C4: C2 1.509, C5 1.509, H15 1.088, H16 1.087
C5: C4 1.509, C6 1.393, C13 1.395
C6: C5 1.393, C7 1.389, H17 1.081
C7: C6 1.389, C8 1.385, H18 1.079
C8: C7 1.385, N9 1.468, C12 1.387
N9: C8 1.468, O10 1.222, O11 1.222
O10: N9 1.222
O11: N9 1.222
C12: C8 1.387, C13 1.387, H19 1.078
C13: C5 1.395, C12 1.387, H20 1.081

Double bonds: O1=C2, N9=O10
Aromatic bonds: C5:C6, C5:C13, C6:C7, C7:C8, C8:C12, C12:C13

SMILES: O=C(O)Cc1ccc([N+](=O)[O-])cc1


atom x y z
O1 1.772 0.591 0.080
C2 0.777 0.808 0.714
O3 0.777 1.320 1.957
C4 -0.642 0.546 0.262
O5 -0.723 0.174 -1.088
C6 -0.275 -1.096 -1.370
Br7 -1.494 -2.493 -0.680
H8 1.702 1.450 2.205
H9 -1.220 1.460 0.378
H10 -1.082 -0.215 0.913
H11 0.688 -1.324 -0.927
H12 -0.278 -1.221 -2.443

Bonds of each atom but hydrogen, with their lengths:
O1: C2 1.200
C2: O1 1.200, O3 1.344, C4 1.512
O3: C2 1.344, H8 0.966
C4: C2 1.512, O5 1.403, H9 1.088, H10 1.094
O5: C4 1.403, C6 1.376
C6: O5 1.376, Br7 1.978, H11 1.084, H12 1.080
Br7: C6 1.978

Double bond: O1=C2

SMILES: O=C(O)COCBr